# Vibrations (computed, isolated molecules, harmonic)

## OCC/C=N\CF, C4H8FNO

Vibrational wavenumbers, cm⁻¹: 57, 78, 117, 205, 243, 271, 397, 422, 536, 712, 820, 888, 937, 982, 1005, 1081, 1101, 1105, 1112, 1215, 1254, 1303, 1313, 1370, 1415, 1439, 1451, 1489, 1500, 1534, 1748, 3022, 3061, 3071, 3078, 3122, 3124, 3155, 3863
Zero-point energy: 326.6 kJ/mol
Entropy at 298.15 K (vibrations below 60 cm^-1 counted as 60): 370.6 J/(mol K)
Rotational constants (GHz): 4.645, 1.616, 1.405

## OCC/C=N\CS, C4H9NOS

Vibrational wavenumbers, cm⁻¹: 49, 69, 115, 180, 222, 251, 267, 369, 427, 528, 603, 711, 820, 849, 898, 951, 978, 1018, 1063, 1102, 1133, 1202, 1250, 1258, 1301, 1307, 1358, 1418, 1449, 1479, 1525, 1529, 1711, 2705, 3011, 3052, 3063, 3068, 3089, 3129, 3138, 3862
Zero-point energy: 344.0 kJ/mol
Entropy at 298.15 K (vibrations below 60 cm^-1 counted as 60): 388.5 J/(mol K)
Rotational constants (GHz): 3.927, 1.102, 1.066

## OCC/N=C/CBr, C4H8BrNO

Vibrational wavenumbers, cm⁻¹: 30, 97, 115, 141, 248, 331, 337, 444, 508, 550, 651, 830, 905, 914, 966, 1064, 1091, 1114, 1127, 1195, 1227, 1238, 1265, 1364, 1384, 1400, 1439, 1475, 1483, 1518, 1724, 3001, 3015, 3040, 3086, 3108, 3108, 3190, 3804
Zero-point energy: 320.2 kJ/mol
Entropy at 298.15 K (vibrations below 60 cm^-1 counted as 60): 388.0 J/(mol K)
Rotational constants (GHz): 4.763, 0.534, 0.517

## OCC/N=C\CBr, C4H8BrNO

Vibrational wavenumbers, cm⁻¹: 9, 30, 137, 173, 232, 308, 446, 476, 492, 598, 646, 842, 880, 903, 947, 1019, 1056, 1104, 1113, 1187, 1232, 1236, 1269, 1377, 1392, 1413, 1440, 1464, 1488, 1514, 1710, 3016, 3017, 3073, 3108, 3116, 3123, 3194, 3792
Zero-point energy: 320.4 kJ/mol
Entropy at 298.15 K (vibrations below 60 cm^-1 counted as 60): 387.1 J/(mol K)
Rotational constants (GHz): 4.502, 0.601, 0.576

## OCC/N=C/CF, C4H8FNO

Vibrational wavenumbers, cm⁻¹: 43, 106, 124, 159, 236, 337, 428, 463, 510, 553, 854, 895, 913, 1033, 1063, 1089, 1110, 1122, 1160, 1228, 1258, 1269, 1349, 1384, 1385, 1422, 1440, 1482, 1506, 1518, 1738, 3001, 3014, 3035, 3060, 3086, 3110, 3137, 3805
Zero-point energy: 325.5 kJ/mol
Entropy at 298.15 K (vibrations below 60 cm^-1 counted as 60): 370.0 J/(mol K)
Rotational constants (GHz): 7.696, 0.965, 0.931

## OC/N=C\CBr, C3H6BrNO

Vibrational wavenumbers, cm⁻¹: 56, 101, 194, 280, 391, 428, 464, 610, 708, 855, 914, 973, 1019, 1040, 1083, 1191, 1252, 1271, 1398, 1417, 1435, 1478, 1490, 1724, 3045, 3105, 3110, 3126, 3220, 3805
Zero-point energy: 246.3 kJ/mol
Entropy at 298.15 K (vibrations below 60 cm^-1 counted as 60): 355.9 J/(mol K)
Rotational constants (GHz): 4.442, 1.291, 1.115